Computed positions (Å), molecules relaxed and distorted. Atoms in the order of the SMILES, hydrogens last

## COC/C(O)=C/[S@](C)=O

Relaxed:
atom x y z
C1 0.463 0.587 3.289
O2 0.535 0.325 1.906
C3 -0.669 -0.206 1.424
C4 -0.552 -0.531 -0.033
O5 -1.723 -0.943 -0.532
C6 0.601 -0.424 -0.713
S7 0.739 -0.909 -2.392
C8 0.584 0.714 -3.146
O9 -0.530 -1.635 -2.741
H10 1.421 1.001 3.588
H11 -0.328 1.308 3.514
H12 0.273 -0.331 3.855
H13 -1.496 0.504 1.552
H14 -0.941 -1.124 1.960
H15 -1.548 -1.273 -1.447
H16 1.505 -0.115 -0.210
H17 0.632 0.577 -4.224
H18 1.408 1.337 -2.804
H19 -0.373 1.138 -2.849

0.334 eV higher:
atom x y z
C1 0.463 0.587 3.289
O2 0.438 0.282 1.868
C3 -0.669 -0.206 1.424
C4 -0.552 -0.531 -0.033
O5 -1.723 -0.943 -0.532
C6 0.601 -0.424 -0.713
S7 0.739 -0.909 -2.392
C8 0.584 0.714 -3.146
O9 -0.530 -1.635 -2.741
H10 1.421 1.001 3.588
H11 -0.328 1.308 3.514
H12 0.273 -0.331 3.855
H13 -1.496 0.504 1.552
H14 -0.941 -1.124 1.960
H15 -1.548 -1.273 -1.447
H16 1.505 -0.115 -0.210
H17 0.632 0.577 -4.224
H18 1.408 1.337 -2.804
H19 -0.373 1.138 -2.849

## C#C/C=C/C=C\C=C\C(F)F

Relaxed:
atom x y z
C1 2.618 4.037 1.145
C2 2.582 2.861 0.869
C3 2.578 1.477 0.548
C4 1.455 0.774 0.298
C5 1.490 -0.631 -0.026
C6 0.421 -1.415 -0.293
C7 -0.961 -0.987 -0.303
C8 -1.978 -1.814 -0.580
C9 -3.387 -1.351 -0.585
F10 -4.124 -2.071 0.306
F11 -3.951 -1.566 -1.805
H12 2.641 5.070 1.387
H13 3.540 0.981 0.509
H14 0.504 1.288 0.342
H15 2.472 -1.087 -0.055
H16 0.598 -2.458 -0.522
H17 -1.185 0.049 -0.079
H18 -1.817 -2.860 -0.812
H19 -3.497 -0.296 -0.341

0.336 eV higher:
atom x y z
C1 2.599 4.023 1.135
C2 2.624 2.840 0.866
C3 2.573 1.493 0.559
C4 1.451 0.744 0.302
C5 1.489 -0.639 -0.017
C6 0.432 -1.432 -0.332
C7 -0.941 -0.965 -0.336
C8 -2.014 -1.823 -0.592
C9 -3.357 -1.337 -0.596
F10 -4.141 -2.059 0.304
F11 -3.956 -1.582 -1.808
H12 2.642 5.074 1.427
H13 3.541 0.958 0.505
H14 0.525 1.291 0.326
H15 2.455 -1.116 -0.068
H16 0.604 -2.437 -0.509
H17 -1.189 0.041 -0.077
H18 -1.792 -2.862 -0.827
H19 -3.471 -0.291 -0.345

## FC(F)(F)ONC(=S)Nc1ccc(Cl)cc1

Relaxed:
atom x y z
F1 -3.071 3.050 -2.290
C2 -2.963 2.004 -1.490
F3 -2.619 0.955 -2.225
F4 -4.127 1.765 -0.920
O5 -2.077 2.222 -0.469
N6 -0.796 2.529 -1.025
C7 0.250 1.734 -0.522
S8 1.751 2.411 -0.542
N9 -0.139 0.505 -0.153
C10 0.620 -0.571 0.351
C11 -0.070 -1.507 1.124
C12 0.582 -2.618 1.632
C13 1.935 -2.789 1.370
Cl14 2.759 -4.166 2.013
C15 2.628 -1.869 0.598
C16 1.972 -0.757 0.080
H17 -0.609 3.506 -0.843
H18 -1.138 0.367 -0.126
H19 -1.122 -1.363 1.331
H20 0.050 -3.343 2.232
H21 3.677 -2.019 0.395
H22 2.508 -0.046 -0.524

1.646 eV higher:
atom x y z
F1 -3.073 3.019 -2.296
C2 -2.894 2.026 -1.558
F3 -2.587 1.018 -2.220
F4 -4.175 1.807 -0.890
O5 -2.104 2.241 -0.497
N6 -0.856 2.516 -1.046
C7 0.247 1.758 -0.570
S8 1.749 2.410 -0.621
N9 -0.095 0.468 -0.173
C10 0.659 -0.578 0.292
C11 -0.089 -1.515 1.097
C12 0.675 -2.598 1.679
C13 1.963 -2.838 1.412
Cl14 2.783 -4.193 2.013
C15 2.586 -1.894 0.544
C16 1.920 -0.756 0.040
H17 -0.602 3.484 -0.836
H18 -1.142 0.424 -0.162
H19 -1.150 -1.379 1.248
H20 -0.002 -3.352 2.231
H21 3.592 -2.037 0.312
H22 2.533 -0.009 -0.596

## CC#Cc1cccc(/C=C/Br)c1

9.520 eV higher:
atom x y z
C1 3.790 -2.464 -0.819
C2 2.561 -1.494 -0.326
C3 1.691 -0.709 0.015
C4 0.888 0.078 0.183
C5 0.820 0.794 1.249
C6 -0.035 1.767 1.962
C7 -1.386 1.598 1.202
C8 -1.456 0.803 0.161
C9 -2.934 0.915 -0.461
C10 -3.284 -0.047 -1.264
Br11 -4.847 0.256 -2.302
C12 -0.650 -0.011 -0.267
H13 3.372 -3.601 -0.803
H14 4.755 -2.308 -0.275
H15 3.970 -2.272 -1.850
H16 1.801 0.746 1.940
H17 0.121 2.464 2.740
H18 -2.078 2.483 1.551
H19 -3.463 1.640 -0.452
H20 -2.674 -0.948 -1.713
H21 -0.590 -0.608 -1.216

Relaxed:
atom x y z
C1 3.697 -2.476 -0.778
C2 2.634 -1.574 -0.349
C3 1.752 -0.829 0.006
C4 0.705 0.052 0.426
C5 0.887 0.897 1.529
C6 -0.129 1.757 1.916
C7 -1.330 1.782 1.218
C8 -1.536 0.939 0.124
C9 -2.828 0.991 -0.571
C10 -3.262 0.082 -1.444
Br11 -4.931 0.229 -2.295
C12 -0.504 0.085 -0.269
H13 3.395 -3.514 -0.652
H14 4.600 -2.310 -0.194
H15 3.935 -2.316 -1.828
H16 1.825 0.873 2.064
H17 0.016 2.412 2.763
H18 -2.121 2.454 1.525
H19 -3.472 1.828 -0.328
H20 -2.715 -0.801 -1.735
H21 -0.619 -0.557 -1.132